# Conformers of c1cnnc(NC[C@H]2NCC[C@@H]3SCC[C@@H]23)c1 (computed, gas phase, atoms numbered as in the SMILES, hydrogens last, from a machine-learned potential, ±0.4 kJ/mol)

conformer: shape | energy above the lowest (kJ/mol)
1: N4-C5-N6-C7 1°; C5-N6-C7-C8 -107°; N6-C7-C8-N9 59°; C7 on C8 axial; S13 on C12 equatorial; C15 on C16 equatorial | 0.0
2: N4-C5-N6-C7 10°; C5-N6-C7-C8 -80°; N6-C7-C8-N9 144°; C7 on C8 axial; S13 on C12 equatorial; C15 on C16 equatorial | 3.0
3: N4-C5-N6-C7 -156°; C5-N6-C7-C8 -171°; N6-C7-C8-N9 61°; C7 on C8 axial; S13 on C12 equatorial; C15 on C16 equatorial | 3.4
4: N4-C5-N6-C7 -13°; C5-N6-C7-C8 98°; N6-C7-C8-N9 -61°; C7 on C8 axial; S13 on C12 equatorial; C15 on C16 equatorial | 7.3
5: N4-C5-N6-C7 11°; C5-N6-C7-C8 74°; N6-C7-C8-N9 53° | 12.9